## Bonds broken and formed (computed, gas phase, 298.15 K, bond dissociation enthalpies in kJ/mol, ±2 kJ/mol)

CP(C)C1NC1C(F)(F)F + N (ammonia) -> NC1NC1C(F)(F)F + CPC; broken C-P in CP(C)C1NC1C(F)(F)F 335, N-H in N (ammonia) 449; formed C-N in NC1NC1C(F)(F)F 401, P-H in CPC 335; ΔH 784 - 736 = 48 kJ/mol

CS(=O)(=O)C1NC1c1ccc(C(F)(F)F)cc1 + ClCl (chlorine) -> CS(=O)(=O)C1NC1c1ccc(C(F)(F)F)cc1Cl + Cl (hydrogen chloride); broken C-H in CS(=O)(=O)C1NC1c1ccc(C(F)(F)F)cc1 477, Cl-Cl in ClCl (chlorine) 242; formed C-Cl in CS(=O)(=O)C1NC1c1ccc(C(F)(F)F)cc1Cl 408, H-Cl in Cl (hydrogen chloride) 431; ΔH 719 - 839 = -120 kJ/mol

C[Si](C)(C)C1NC1c1ccco1 + [H][H] (hydrogen) -> c1ccoc1 (furan) + C[Si](C)(C)C1CN1; broken C-C in C[Si](C)(C)C1NC1c1ccco1 497, H-H in [H][H] (hydrogen) 435; formed C-H in c1ccoc1 (furan) 502, C-H in C[Si](C)(C)C1CN1 437; ΔH 932 - 939 = -7 kJ/mol